# Bond strengths, computed (isolated molecules, 298.15 K, machine-learned potential, ±1.9 kJ/mol)

## N#Cc1cnc[nH]1

bond: radicals formed | bond dissociation enthalpy (kJ/mol)
C-C: [C]#N + [c]1cnc[nH]1 | 587
C-H: N#Cc1[c]nc[nH]1 + [H] (hydrogen atom) | 496
C-H: N#Cc1cn[c][nH]1 + [H] (hydrogen atom) | 492
N-H: N#CC1=CN=C[N]1 + [H] (hydrogen atom) | 411

## O=C(O)Cc1cnc[nH]1

C-H: O=C(O)Cc1[c]nc[nH]1 + [H] (hydrogen atom) | 491
C-H: O=C(O)Cc1cn[c][nH]1 + [H] (hydrogen atom) | 489
O-H: [O]C(=O)Cc1cnc[nH]1 + [H] (hydrogen atom) | 465
C-O: O=[C]Cc1cnc[nH]1 + [OH] (hydroxyl radical) | 461
C-C: [CH2]C(=O)O + [c]1cnc[nH]1 | 453
N-H: O=C(O)CC1=CN=C[N]1 + [H] (hydrogen atom) | 399
C-C: O=[C]O + [CH2]c1cnc[nH]1 | 334
C-H: O=C(O)[CH]c1cnc[nH]1 + [H] (hydrogen atom) | 324

## O=Cc1cnc[nH]1

C-H: O=Cc1cn[c][nH]1 + [H] (hydrogen atom) | 491
C-H: O=Cc1[c]nc[nH]1 + [H] (hydrogen atom) | 490
C-C: [CH]=O (formyl radical) + [c]1cnc[nH]1 | 459
N-H: O=CC1=CN=C[N]1 + [H] (hydrogen atom) | 420
C-H: O=[C]c1cnc[nH]1 + [H] (hydrogen atom) | 386

## O=[N+]([O-])c1cnc[nH]1

C-H: O=[N+]([O-])c1[c]nc[nH]1 + [H] (hydrogen atom) | 498
C-H: O=[N+]([O-])c1cn[c][nH]1 + [H] (hydrogen atom) | 493
N-H: O=[N+]([O-])C1=CN=C[N]1 + [H] (hydrogen atom) | 422
C-N: O=[N+][O-] + [c]1cnc[nH]1 | 329

## OB(O)c1cnc[nH]1

B-O: [OH] (hydroxyl radical) + O[B]c1cnc[nH]1 | 623
C-B: O[B]O + [c]1cnc[nH]1 | 546
O-H: [O]B(O)c1cnc[nH]1 + [H] (hydrogen atom) | 490
C-H: OB(O)c1cn[c][nH]1 + [H] (hydrogen atom) | 490
C-H: OB(O)c1[c]nc[nH]1 + [H] (hydrogen atom) | 485
N-H: OB(O)C1=CN=C[N]1 + [H] (hydrogen atom) | 410

## OCCc1cnc[nH]1

C-H: OCCc1[c]nc[nH]1 + [H] (hydrogen atom) | 490
C-H: OCCc1cn[c][nH]1 + [H] (hydrogen atom) | 487
C-C: [CH2]CO + [c]1cnc[nH]1 | 476
O-H: [O]CCc1cnc[nH]1 + [H] (hydrogen atom) | 442
C-O: [OH] (hydroxyl radical) + [CH2]Cc1cnc[nH]1 | 404
C-H: O[CH]Cc1cnc[nH]1 + [H] (hydrogen atom) | 401
N-H: OCCC1=CN=C[N]1 + [H] (hydrogen atom) | 398
C-H: OC[CH]c1cnc[nH]1 + [H] (hydrogen atom) | 364
C-C: [CH2]O + [CH2]c1cnc[nH]1 | 316

## Oc1cnc[nH]1

C-H: Oc1[c]nc[nH]1 + [H] (hydrogen atom) | 494
C-H: Oc1cn[c][nH]1 + [H] (hydrogen atom) | 487
C-O: [OH] (hydroxyl radical) + [c]1cnc[nH]1 | 481
N-H: OC1=CN=C[N]1 + [H] (hydrogen atom) | 342
O-H: [O]c1cnc[nH]1 + [H] (hydrogen atom) | 294